Calculated acidities (isolated molecules, 298.15 K, ±2 kJ/mol)

**N#CC1SCC1C(F)F**

ion formed: atom, deprotonation enthalpy (kJ/mol)
N#C[C-]1SCC1C(F)F: C, 1496

**O=Cc1ccc(CO)nc1**

O=Cc1ccc(C[O-])nc1: O, 1515

**NC(CBr)CC=O**

NC([CH-]C=O)CBr: C, 1468

**CC=CC(=O)CCCO**

CC=CC(=O)[CH-]CCO: C, 1467
CC=CC(=O)CCC[O-]: O, 1528

**COC(=O)c1ccc2nc(C(F)(F)F)[nH]c2c1**

COC(=O)c1ccc2nc(C(F)(F)F)[n-]c2c1: N, 1349

**CC(=O)CNC(=O)c1cccc(S(C)(=O)=O)c1**

CC(=O)C[N-]C(=O)c1cccc(S(C)(=O)=O)c1: N, 1413
CC(=O)[CH-]NC(=O)c1cccc(S(C)(=O)=O)c1: C, 1438
[CH2-]C(=O)CNC(=O)c1cccc(S(C)(=O)=O)c1: C, 1458
[CH2-]S(=O)(=O)c1cccc(C(=O)NCC(C)=O)c1: C, 1494

**O=C(O)COS(=O)(=O)O**

O=C(O)COS(=O)(=O)[O-]: O, 1274

**C=CN1CCC(F)CC1=O**

C=CN1CCC(F)[CH-]C1=O: C, 1486